Calculated reaction thermochemistry (gas phase, 298.15 K, from a machine-learned potential, ±0.6 kcal/mol)

| reaction | type | reaction enthalpy (kcal/mol) |
| --- | --- | --- |
| CCOC1(O)CCC1C + ClCl → CC1CCC1(O)OCCCl + Cl | chlorination of a saturated carbon | -27.7 |
| CCOC1(O)CCC1C + [H][H] → CCCCC(O)OCC | opening of the four-membered ring with hydrogen | -28.4 |
| CN(C)C(C#N)CBr + C → CC#N + CN(C)CCBr | exchange of groups with methane | 0.5 |
| CN(C)C(C#N)CBr + ClCl → CN(CCl)C(C#N)CBr + Cl | chlorination of a saturated carbon | -31.4 |
| NCNCC1CC1 + ClCl → NC(Cl)NCC1CC1 + Cl | chlorination of a saturated carbon | -37.8 |
| NCNCC1CC1 + [H][H] → CCCCNCN | opening of the three-membered ring with hydrogen | -35.6 |